## Conformers of C=CC/C(=C/CCO)C1CC1 (computed, isolated molecules, atoms numbered as in the SMILES, hydrogens last, from a machine-learned potential, ±0.004 eV)

conformer: shape | relative energy (eV)
1: C1-C2-C3-C4 114°; C2-C3-C4-C5 114°; C4-C5-C6-C7 106°; C5-C6-C7-O8 -63°; C6-C7-O8-H22 50° | 0.000
2: C1-C2-C3-C4 -115°; C2-C3-C4-C5 -112°; C4-C5-C6-C7 112°; C5-C6-C7-O8 60°; C6-C7-O8-H22 -68° | 0.053
3: C1-C2-C3-C4 115°; C2-C3-C4-C5 113°; C4-C5-C6-C7 130°; C5-C6-C7-O8 61°; C6-C7-O8-H22 65° | 0.062
4: C1-C2-C3-C4 115°; C2-C3-C4-C5 113°; C4-C5-C6-C7 -121°; C5-C6-C7-O8 -61°; C6-C7-O8-H22 -66° | 0.068
5: C1-C2-C3-C4 -115°; C2-C3-C4-C5 -113°; C4-C5-C6-C7 -123°; C5-C6-C7-O8 61°; C6-C7-O8-H22 55° | 0.070